One bond to hydrogen stretched or pressed, computed positions (Å) and forces (eV/Å, ±0.009). Atoms in the order of the SMILES, hydrogens last

molecule           bond    relaxed length (Å)  length (Å)  force on H, away from its neighbour (eV/Å)  energy above the relaxed shape (eV)
C=C(C)/C=C\CN(C)C  C5–H16  1.084               0.997       3.866                                       0.155

C=C(C)/C=C\CN(C)C

atom x y z Fx Fy Fz
C1 -2.191 1.423 -0.142 0.000 0.013 0.008
C2 -1.895 0.736 0.968 0.007 -0.030 0.006
C3 -2.034 1.344 2.334 -0.034 0.004 0.004
C4 -1.449 -0.666 0.943 -0.031 0.108 0.002
C5 -0.556 -1.223 0.115 -0.731 3.598 -0.456
C6 0.219 -0.550 -0.974 -0.042 0.111 0.017
N7 1.588 -1.049 -1.021 0.026 -0.021 0.021
C8 2.254 -0.567 -2.216 0.006 -0.008 -0.002
C9 2.325 -0.628 0.158 -0.018 -0.013 -0.023
H10 -2.520 2.452 -0.086 0.003 -0.007 -0.007
H11 -2.138 0.965 -1.119 -0.002 -0.005 -0.007
H12 -2.396 2.369 2.275 -0.001 -0.007 0.006
H13 -2.734 0.764 2.939 0.010 0.011 -0.006
H14 -1.079 1.340 2.860 0.015 -0.001 0.003
H15 -1.875 -1.300 1.715 0.000 -0.006 -0.003
H16 -0.348 -2.192 0.227 0.792 -3.758 0.444
H17 -0.242 -0.773 -1.940 -0.004 0.004 -0.007
H18 0.191 0.545 -0.849 0.006 -0.011 -0.021
H19 1.720 -0.910 -3.101 0.003 0.000 0.002
H20 2.310 0.533 -2.249 0.001 -0.002 0.000
H21 3.269 -0.961 -2.252 -0.018 0.007 0.001
H22 2.409 0.469 0.220 0.001 0.013 0.006
H23 3.328 -1.050 0.129 0.007 0.002 -0.001
H24 1.825 -0.983 1.056 0.003 -0.002 0.008